Relaxed molecules, computed positions (Å). Atoms in the order of the SMILES, hydrogens last

**NC(=O)CCC(F)F**

{"atoms": ["N", "C", "O", "C", "C", "C", "F", "F", "H", "H", "H", "H", "H", "H", "H"],
 "positions": [[-1.942, -0.287, -1.601], [-1.043, -0.567, -0.622], [-1.285, -1.344, 0.281], [0.289, 0.146, -0.761], [1.238, -0.156, 0.385], [0.772, 0.413, 1.698], [0.619, 1.767, 1.588], [1.727, 0.204, 2.644], [-1.766, 0.419, -2.287], [-2.86, -0.685, -1.532], [0.112, 1.22, -0.838], [0.739, -0.167, -1.705], [1.347, -1.231, 0.513], [2.219, 0.271, 0.179], [-0.165, -0.003, 2.056]]}

**CC(=O)C[C@H]1C[C@@H]1/C=C\[Si](C)(C)C**

{"atoms": ["C", "C", "O", "C", "C", "C", "C", "C", "C", "Si", "C", "C", "C", "H", "H", "H", "H", "H", "H", "H", "H", "H", "H", "H", "H", "H", "H", "H", "H", "H", "H", "H", "H"],
 "positions": [[-3.19, 1.633, -1.536], [-2.422, 1.643, -0.241], [-1.612, 2.505, 0.018], [-2.719, 0.511, 0.725], [-1.67, 0.353, 1.784], [-1.494, -0.96, 2.478], [-0.464, -0.501, 1.469], [0.864, -0.056, 1.923], [1.973, -0.026, 1.168], [2.134, -0.488, -0.634], [2.081, -2.347, -0.844], [0.782, 0.285, -1.676], [3.789, 0.157, -1.214], [-3.074, 2.583, -2.047], [-4.245, 1.42, -1.361], [-2.798, 0.835, -2.169], [-2.84, -0.417, 0.158], [-3.701, 0.719, 1.164], [-1.463, 1.243, 2.36], [-2.139, -1.777, 2.192], [-1.201, -0.95, 3.517], [-0.495, -1.002, 0.511], [0.902, 0.286, 2.954], [2.869, 0.344, 1.662], [2.896, -2.825, -0.297], [2.174, -2.625, -1.896], [1.145, -2.761, -0.469], [0.611, 1.326, -1.397], [-0.166, -0.244, -1.575], [1.063, 0.255, -2.731], [3.973, -0.111, -2.255], [3.831, 1.245, -1.136], [4.603, -0.253, -0.614]]}

**C[S@](=O)[C@H]1COC(=O)[C@@H]1C1CCC1**

{"atoms": ["C", "S", "O", "C", "C", "O", "C", "O", "C", "C", "C", "C", "C", "H", "H", "H", "H", "H", "H", "H", "H", "H", "H", "H", "H", "H", "H"],
 "positions": [[-2.439, -1.617, -2.098], [-1.319, -1.601, -0.691], [-2.144, -1.834, 0.518], [-0.957, 0.178, -0.721], [-2.199, 1.054, -0.584], [-1.765, 2.234, 0.105], [-0.587, 2.007, 0.744], [-0.035, 2.851, 1.383], [-0.135, 0.577, 0.501], [1.365, 0.446, 0.37], [1.986, -0.969, 0.302], [3.174, -0.426, 1.127], [2.251, 0.718, 1.604], [-1.913, -1.264, -2.984], [-3.308, -1.001, -1.878], [-2.748, -2.65, -2.236], [-0.409, 0.381, -1.644], [-2.958, 0.551, 0.018], [-2.62, 1.367, -1.534], [-0.487, -0.003, 1.363], [1.713, 1.047, -0.474], [1.396, -1.674, 0.889], [2.184, -1.401, -0.677], [3.608, -1.079, 1.879], [3.964, -0.05, 0.479], [2.661, 1.716, 1.721], [1.723, 0.442, 2.517]]}

**FC(F)(F)O[C@H](Cl)C[C@H]1CO1**

{"atoms": ["F", "C", "F", "F", "O", "C", "Cl", "C", "C", "C", "O", "H", "H", "H", "H", "H", "H"],
 "positions": [[-2.313, 1.233, -0.336], [-1.356, 2.065, -0.757], [-1.37, 3.116, 0.055], [-1.654, 2.462, -1.978], [-0.152, 1.457, -0.807], [0.377, 1.02, 0.431], [1.471, 2.26, 1.098], [1.136, -0.26, 0.178], [0.197, -1.361, -0.224], [0.357, -2.711, 0.306], [-0.648, -1.836, 0.828], [-0.418, 0.878, 1.158], [1.655, -0.538, 1.094], [1.877, -0.077, -0.6], [-0.313, -1.238, -1.172], [-0.023, -3.554, -0.254], [1.178, -2.916, 0.983]]}

**CO/C=C/C=C/C=C/c1ccc([N+](=O)[O-])cc1**

{"atoms": ["C", "O", "C", "C", "C", "C", "C", "C", "C", "C", "C", "C", "N", "O", "O", "C", "C", "H", "H", "H", "H", "H", "H", "H", "H", "H", "H", "H", "H", "H"],
 "positions": [[3.947, 5.362, -0.542], [4.683, 4.219, -0.142], [3.979, 3.081, -0.008], [2.661, 2.898, -0.21], [2.057, 1.601, -0.023], [0.746, 1.338, -0.207], [0.167, 0.035, -0.005], [-1.142, -0.234, -0.183], [-1.797, -1.522, 0.016], [-3.18, -1.612, -0.189], [-3.862, -2.806, -0.01], [-3.144, -3.923, 0.38], [-3.852, -5.191, 0.574], [-3.194, -6.16, 0.927], [-5.057, -5.206, 0.371], [-1.772, -3.879, 0.592], [-1.108, -2.68, 0.407], [4.661, 6.177, -0.599], [3.487, 5.202, -1.519], [3.174, 5.597, 0.19], [4.619, 2.265, 0.3], [2.022, 3.714, -0.519], [2.711, 0.792, 0.288], [0.081, 2.136, -0.518], [0.846, -0.75, 0.312], [-1.79, 0.577, -0.497], [-3.725, -0.728, -0.491], [-4.927, -2.881, -0.164], [-1.252, -4.773, 0.895], [-0.04, -2.646, 0.571]]}

**C=C/C=C(\CN)C(=O)C(C)C**

{"atoms": ["C", "C", "C", "C", "C", "N", "C", "O", "C", "C", "C", "H", "H", "H", "H", "H", "H", "H", "H", "H", "H", "H", "H", "H", "H", "H"],
 "positions": [[-1.001, -3.191, -1.779], [-1.429, -2.054, -1.213], [-0.513, -1.085, -0.641], [-0.847, 0.092, -0.069], [-2.26, 0.606, 0.042], [-2.596, 1.657, -0.917], [0.198, 1.023, 0.451], [-0.142, 2.128, 0.842], [1.652, 0.59, 0.543], [1.817, -0.328, 1.759], [2.57, 1.798, 0.648], [0.053, -3.43, -1.826], [-1.692, -3.903, -2.205], [-2.49, -1.846, -1.186], [0.532, -1.361, -0.706], [-2.972, -0.209, -0.072], [-2.404, 1.02, 1.039], [-2.378, 1.349, -1.857], [-2.014, 2.463, -0.731], [1.909, 0.028, -0.357], [1.179, -1.208, 1.698], [1.563, 0.215, 2.669], [2.853, -0.657, 1.84], [3.608, 1.469, 0.693], [2.346, 2.371, 1.545], [2.454, 2.461, -0.206]]}

**CC(=O)N/C=C/C=C/c1ccncc1**

{"atoms": ["C", "C", "O", "N", "C", "C", "C", "C", "C", "C", "C", "N", "C", "C", "H", "H", "H", "H", "H", "H", "H", "H", "H", "H", "H", "H"],
 "positions": [[-4.586, -1.75, 3.078], [-3.73, -0.718, 2.392], [-4.011, 0.463, 2.38], [-2.602, -1.203, 1.771], [-1.719, -0.372, 1.096], [-0.599, -0.795, 0.491], [0.286, 0.111, -0.202], [1.421, -0.277, -0.811], [2.354, 0.592, -1.525], [3.5, 0.044, -2.105], [4.391, 0.865, -2.784], [4.227, 2.181, -2.928], [3.129, 2.705, -2.371], [2.181, 1.972, -1.674], [-4.187, -2.759, 3.008], [-4.685, -1.474, 4.125], [-5.579, -1.723, 2.633], [-2.414, -2.188, 1.814], [-2.021, 0.664, 1.101], [-0.333, -1.847, 0.515], [-0.005, 1.156, -0.216], [1.686, -1.329, -0.78], [3.695, -1.017, -2.026], [5.28, 0.445, -3.235], [3.002, 3.773, -2.492], [1.324, 2.48, -1.259]]}

**CS(=O)(=O)CC(=O)Oc1ccccc1**

{"atoms": ["C", "S", "O", "O", "C", "C", "O", "O", "C", "C", "C", "C", "C", "C", "H", "H", "H", "H", "H", "H", "H", "H", "H", "H"],
 "positions": [[-2.677, 0.722, 2.467], [-1.614, -0.677, 2.593], [-0.268, -0.21, 2.743], [-2.175, -1.596, 3.536], [-1.731, -1.449, 0.98], [-1.0, -0.607, -0.028], [-1.42, 0.425, -0.474], [0.195, -1.15, -0.321], [1.074, -0.352, -1.064], [1.722, 0.694, -0.429], [2.639, 1.443, -1.156], [2.897, 1.136, -2.489], [2.236, 0.077, -3.101], [1.311, -0.678, -2.386], [-3.701, 0.378, 2.346], [-2.361, 1.336, 1.628], [-2.563, 1.256, 3.408], [-2.783, -1.541, 0.725], [-1.276, -2.428, 1.11], [1.508, 0.903, 0.61], [3.155, 2.264, -0.679], [3.612, 1.72, -3.049], [2.436, -0.163, -4.135], [0.784, -1.505, -2.838]]}